Reaction enthalpies from bond strengths, computed (gas phase, 298.15 K, bond dissociation enthalpies in kJ/mol, from a machine-learned potential, ±2 kJ/mol)

C#CN1CC(C2CC2)CC1=O + Br -> O=C1CC(C2CC2)CN1Br + C#C: ΔH 95.8 kJ/mol
  broken: N-C in C#CN1CC(C2CC2)CC1=O 517.4, Br-H in Br 364.7
  formed: N-Br in O=C1CC(C2CC2)CN1Br 229.1, C-H in C#C 557.2

C#CN1CC(Cc2ccccc2)CC1=O + CCl -> C#CN1CC(CC)CC1=O + Clc1ccccc1: ΔH 1.4 kJ/mol
  broken: C-C in C#CN1CC(Cc2ccccc2)CC1=O 433.6, C-Cl in CCl 349.7
  formed: C-C in C#CN1CC(CC)CC1=O 376.5, C-Cl in Clc1ccccc1 405.4

C#CN1CC(Cl)CC1=O + Cl -> C#CCl + O=C1CC(Cl)CN1: ΔH 35.0 kJ/mol
  broken: C-N in C#CN1CC(Cl)CC1=O 515.4, Cl-H in Cl 431.1
  formed: C-Cl in C#CCl 458.6, N-H in O=C1CC(Cl)CN1 452.9

C#CN1CCCC1=O + Br -> O=C1CCCN1Br + C#C: ΔH 96.1 kJ/mol
  broken: N-C in C#CN1CCCC1=O 516.7, Br-H in Br 364.7
  formed: N-Br in O=C1CCCN1Br 228.1, C-H in C#C 557.2